Bonds broken and formed, calculated (isolated molecules, 298.15 K, bond dissociation enthalpies in kcal/mol, machine-learned potential, ±0.5 kcal/mol)

C=CCC1CCCC1=O + CCl -> C + C=CCC1CCC(Cl)C1=O
Broken: H-C in C=CCC1CCCC1=O 92.1, C-Cl in CCl 83.6
Formed: H-C in C 104.7, C-Cl in C=CCC1CCC(Cl)C1=O 74.5
ΔH = 175.7 - 179.2 = -3.5 kcal/mol

COCC=CB(O)O + O -> OCC=CB(O)O + CO
Broken: C-O in COCC=CB(O)O 70.0, O-H in O 118.6
Formed: C-O in OCC=CB(O)O 78.5, O-H in CO 104.7
ΔH = 188.6 - 183.2 = 5.4 kcal/mol

CC(N)CC(F)(F)F + F -> CC(F)CC(F)(F)F + N
Broken: C-N in CC(N)CC(F)(F)F 86.1, F-H in F 136.3
Formed: C-F in CC(F)CC(F)(F)F 113.0, N-H in N 107.2
ΔH = 222.4 - 220.2 = 2.2 kcal/mol

C#CCOCF + N -> NCOCF + C#C
Broken: C-C in C#CCOCF 121.0, N-H in N 107.2
Formed: C-N in NCOCF 90.2, C-H in C#C 133.2
ΔH = 228.2 - 223.4 = 4.8 kcal/mol

O=C(O)CCO[N+](=O)[O-] + BrBr -> O=[N+]([O-])OCBr + O=C(O)CBr
Broken: C-C in O=C(O)CCO[N+](=O)[O-] 85.7, Br-Br in BrBr 46.0
Formed: C-Br in O=[N+]([O-])OCBr 67.6, C-Br in O=C(O)CBr 62.0
ΔH = 131.7 - 129.6 = 2.1 kcal/mol